A distorted molecule, computed positions (Å), relaxed positions (Å), forces (eV/Å, ±0.009) and work on the way back, half of force times distance (eV). Atoms in the order of the SMILES, hydrogens last

C=CC[C@@H]1CC[C@H](C2CC2)CC1

32
positions, relaxed positions, forces, work
C -1.817 0.417 4.066 -1.783 0.353 4.086 3.568 -2.696 1.328 0.160
C -0.587 0.231 3.623 -0.529 0.236 3.650 2.460 0.012 0.020 0.072
C 0.063 1.000 2.465 0.051 0.999 2.502 -1.728 -0.795 0.834 0.026
C 0.563 0.076 1.390 0.548 0.105 1.363 -2.738 2.312 -2.605 0.089
C 1.243 0.894 0.294 1.275 0.933 0.308 0.920 0.865 1.156 0.040
C 1.766 0.058 -0.852 1.774 0.070 -0.847 0.249 -0.420 1.203 0.001
C 0.635 -0.682 -1.460 0.647 -0.736 -1.497 -0.393 -2.694 -2.180 0.111
C -0.288 0.188 -2.280 -0.291 0.143 -2.291 0.007 -1.156 -1.363 0.033
C 0.158 0.583 -3.695 0.089 0.523 -3.692 -4.409 -0.363 2.126 0.166
C -1.039 -0.475 -3.455 -1.031 -0.457 -3.451 2.626 0.034 0.203 0.011
C -0.121 -1.565 -0.440 -0.094 -1.550 -0.433 1.663 1.361 0.923 0.036
C -0.601 -0.628 0.713 -0.591 -0.682 0.720 1.473 -4.439 1.284 0.132
H -2.066 -0.137 4.908 -2.147 -0.225 4.923 -0.975 -0.679 1.311 0.079
H -2.436 1.018 3.614 -2.476 1.036 3.612 -3.375 3.125 -2.182 0.098
H 0.132 -0.451 4.194 0.137 -0.463 4.148 -1.165 0.829 -0.847 0.012
H 0.890 1.548 2.838 0.891 1.601 2.860 0.802 0.727 0.524 0.025
H -0.693 1.718 2.092 -0.698 1.694 2.111 0.440 -0.285 -0.099 0.001
H 1.216 -0.595 1.780 1.264 -0.615 1.781 2.009 -2.166 1.189 0.070
H 2.045 1.443 0.822 2.114 1.463 0.766 -0.018 -0.008 -0.561 0.015
H 0.534 1.660 -0.053 0.591 1.700 -0.069 0.169 -0.198 -0.043 0.001
H 2.281 0.639 -1.579 2.263 0.690 -1.601 0.309 0.660 -0.661 0.021
H 2.496 -0.685 -0.500 2.528 -0.625 -0.465 -0.086 0.226 0.213 0.009
H 1.066 -1.452 -2.183 1.096 -1.435 -2.211 -0.312 0.993 0.456 -0.003
H -0.856 0.879 -1.685 -0.830 0.896 -1.731 -0.176 0.469 -0.209 0.007
H 1.007 0.177 -4.084 1.022 0.130 -4.072 2.198 -0.730 -0.834 0.029
H -0.223 1.536 -4.029 -0.169 1.507 -4.051 0.393 0.041 -0.257 0.013
H -2.009 -0.140 -3.705 -2.040 -0.130 -3.648 -0.801 0.380 -0.105 0.011
H -0.848 -1.554 -3.731 -0.838 -1.497 -3.671 -0.010 1.440 0.578 0.058
H 0.625 -2.327 -0.050 0.584 -2.310 -0.035 -0.938 0.780 -0.237 0.024
H -0.940 -2.086 -0.893 -0.931 -2.078 -0.894 -0.442 -0.235 -0.310 -0.003
H -1.072 -1.352 1.420 -1.088 -1.301 1.468 -0.045 0.873 -0.136 0.019
H -1.320 0.015 0.362 -1.343 0.027 0.359 -1.676 1.738 -0.716 0.031

Sum of the work: 1.397 eV. Energy above the relaxed shape: 1.366 eV